Proton affinities, computed (isolated molecules, 298.15 K, ±2 kJ/mol):

N#CCC(=O)c1cccc(Br)c1:

ion formed	atom	proton affinity (kJ/mol)
N#CCC(=[OH+])c1cccc(Br)c1	O	811
[NH+]#CCC(=O)c1cccc(Br)c1	N	797

O=[N+]([O-])CC=NCCl:

ion formed	atom	proton affinity (kJ/mol)
O=[N+]([O-])CC=[NH+]CCl	N	843

CCC1CCC(C#N)C1:

ion formed	atom	proton affinity (kJ/mol)
CCC1CCC(C#[NH+])C1	N	820

C[Si](C)(C)c1ncc(CCO)cn1:

ion formed	atom	proton affinity (kJ/mol)
C[Si](C)(C)c1ncc(CCO)c[nH+]1	N	968
C[Si](C)(C)c1ncc(CC[OH2+])cn1	O	780

CS(=O)(=O)CS(=O)(=O)NCC(=O)O:

ion formed	atom	proton affinity (kJ/mol)
CS(=O)(=O)CS(=O)(=O)NCC(O)=[OH+]	O	841
CS(=O)(=O)CS(=O)(=[OH+])NCC(=O)O	O	823
CS(=O)(=[OH+])CS(=O)(=O)NCC(=O)O	O	804

COc1ccc2cc(C#N)oc2c1:

ion formed	atom	proton affinity (kJ/mol)
COc1ccc2cc(C#[NH+])oc2c1	N	823
C[OH+]c1ccc2cc(C#N)oc2c1	O	756

CC(C)c1ccc(OC(O)S(N)(=O)=O)c(O)c1:

ion formed	atom	proton affinity (kJ/mol)
CC(C)c1ccc(OC(O)S(N)(=O)=[OH+])c(O)c1	O	844
CC(C)c1ccc(OC(O)S(N)(=O)=O)c([OH2+])c1	O	838
CC(C)c1ccc(OC([OH2+])S(N)(=O)=O)c(O)c1	O	813
CC(C)c1ccc([OH+]C(O)S(N)(=O)=O)c(O)c1	O	797

NCc1ncns1:

ion formed	atom	proton affinity (kJ/mol)
NCc1[nH+]cns1	N	905
NCc1nc[nH+]s1	N	897
[NH3+]Cc1ncns1	N	895

CC(=O)c1nc(-c2ccccc2)co1:

ion formed	atom	proton affinity (kJ/mol)
CC(=O)c1[nH+]c(-c2ccccc2)co1	N	900

CNc1cccc(S)c1:

ion formed	atom	proton affinity (kJ/mol)
C[NH2+]c1cccc(S)c1	N	907
CNc1cccc([SH2+])c1	S	816

NN1CCC(Cl)CC1=O:

ion formed	atom	proton affinity (kJ/mol)
NN1CCC(Cl)CC1=[OH+]	O	917
[NH3+]N1CCC(Cl)CC1=O	N	881

CC(C)(C)CC(N)CCO:

ion formed	atom	proton affinity (kJ/mol)
CC(C)(C)CC([NH3+])CCO	N	976